Conformers (calculated, gas phase, atoms numbered as in the SMILES, hydrogens last, machine-learned potential, ±0.1 kcal/mol)

C[Si](C)(CC=O)COc1ccncc1:

conformer	shape	ΔE (kcal/mol)
1	C1-Si2-C4-C5 68°; Si2-C4-C5-O6 -87°; C1-Si2-C7-O8 -172°; Si2-C7-O8-C9 180°; C7-O8-C9-C10 -1°	0.00
2	C1-Si2-C4-C5 -58°; Si2-C4-C5-O6 -84°; C1-Si2-C7-O8 -64°; Si2-C7-O8-C9 178°; C7-O8-C9-C10 -1°	0.16
3	C1-Si2-C4-C5 180°; Si2-C4-C5-O6 87°; C1-Si2-C7-O8 -177°; Si2-C7-O8-C9 179°; C7-O8-C9-C10 -180°	0.17
4	C1-Si2-C4-C5 -57°; Si2-C4-C5-O6 -87°; C1-Si2-C7-O8 -60°; Si2-C7-O8-C9 -180°; C7-O8-C9-C10 179°	0.39
5	C1-Si2-C4-C5 -175°; Si2-C4-C5-O6 -88°; C1-Si2-C7-O8 -60°; Si2-C7-O8-C9 179°; C7-O8-C9-C10 1°	0.87

C[Si](C)(CC=O)c1nc(C#N)cnc1/N=N/c1cnoc1:

conformer	shape	ΔE (kcal/mol)
1	C1-Si2-C4-C5 178°; Si2-C4-C5-O6 -89°; C1-Si2-C7-N8 8°; N13-C14-N15-N16 -33°; N15-N16-C17-C18 177°	0.00
2	C1-Si2-C4-C5 179°; Si2-C4-C5-O6 78°; C1-Si2-C7-N8 -113°; N13-C14-N15-N16 -30°; N15-N16-C17-C18 -1°	1.08
3	C1-Si2-C4-C5 168°; Si2-C4-C5-O6 115°; C1-Si2-C7-N8 5°; N13-C14-N15-N16 -34°; N15-N16-C17-C18 -15°	1.25
4	C1-Si2-C4-C5 -53°; Si2-C4-C5-O6 -85°; C1-Si2-C7-N8 -111°; N13-C14-N15-N16 -28°; N15-N16-C17-C18 0°	1.80
5	C1-Si2-C4-C5 63°; Si2-C4-C5-O6 0°; C1-Si2-C7-N8 118°; N13-C14-N15-N16 -3°; N15-N16-C17-C18 0°	2.61

C[Si](C)(CCC(=O)N1C[C@H]2SCC[C@H]21)c1nnco1:

conformer	shape	ΔE (kcal/mol)
1	C1-Si2-C4-C5 -172°; Si2-C4-C5-C6 77°; C4-C5-C6-O7 17°; C5-C6-N8-C9 -6°; C1-Si2-C15-N16 -152°	0.00
2	C1-Si2-C4-C5 -176°; Si2-C4-C5-C6 -68°; C4-C5-C6-O7 -38°; C5-C6-N8-C9 -18°; C1-Si2-C15-N16 -163°	1.20
3	C1-Si2-C4-C5 -53°; Si2-C4-C5-C6 175°; C4-C5-C6-O7 -73°; C5-C6-N8-C9 170°; C1-Si2-C15-N16 128°	2.65
4	C1-Si2-C4-C5 -49°; Si2-C4-C5-C6 -174°; C4-C5-C6-O7 -73°; C5-C6-N8-C9 -19°; C1-Si2-C15-N16 129°	2.75

C[Si](C)(CCCC[C@H]1CCCC[C@@H]1Cl)c1cccnc1:

conformer	shape	ΔE (kcal/mol)
1	C1-Si2-C4-C5 -180°; Si2-C4-C5-C6 147°; C4-C5-C6-C7 -69°; C5-C6-C7-C8 -96°; C6-C7-C8-C9 56°; C7 on C8 equatorial; Cl14 on C13 equatorial	0.00
2	C1-Si2-C4-C5 -166°; Si2-C4-C5-C6 -71°; C4-C5-C6-C7 -72°; C5-C6-C7-C8 175°; C6-C7-C8-C9 155°; C7 on C8 axial; Cl14 on C13 axial	0.21
3	C1-Si2-C4-C5 42°; Si2-C4-C5-C6 62°; C4-C5-C6-C7 62°; C5-C6-C7-C8 174°; C6-C7-C8-C9 65°	3.43
4	C1-Si2-C4-C5 -59°; Si2-C4-C5-C6 -77°; C4-C5-C6-C7 174°; C5-C6-C7-C8 -169°; C6-C7-C8-C9 -54°	4.09
5	C1-Si2-C4-C5 42°; Si2-C4-C5-C6 63°; C4-C5-C6-C7 55°; C5-C6-C7-C8 55°; C6-C7-C8-C9 71°	5.00

C[Si](C)(CCCCn1cccc1)N1[C@H](CCO)C[C@H]2CCOC[C@H]21:

conformer	shape	ΔE (kcal/mol)
1	C1-Si2-C4-C5 77°; Si2-C4-C5-C6 76°; C4-C5-C6-C7 74°; C5-C6-C7-N8 -66°; C6-C7-N8-C9 112°; C18 on C19 axial; N13 on C24 equatorial	0.00
2	C1-Si2-C4-C5 -71°; Si2-C4-C5-C6 173°; C4-C5-C6-C7 77°; C5-C6-C7-N8 -64°; C6-C7-N8-C9 -61°; C18 on C19 axial; N13 on C24 equatorial	0.47
3	C1-Si2-C4-C5 -157°; Si2-C4-C5-C6 167°; C4-C5-C6-C7 -65°; C5-C6-C7-N8 -52°; C6-C7-N8-C9 -64°; C18 on C19 equatorial; N13 on C24 axial	1.86
4	C1-Si2-C4-C5 53°; Si2-C4-C5-C6 178°; C4-C5-C6-C7 66°; C5-C6-C7-N8 177°; C6-C7-N8-C9 -88°; C18 on C19 axial; N13 on C24 equatorial	2.59
5	C1-Si2-C4-C5 -38°; Si2-C4-C5-C6 -65°; C4-C5-C6-C7 -175°; C5-C6-C7-N8 -178°; C6-C7-N8-C9 87°; C18 on C19 equatorial; N13 on C24 axial	2.61

C[Si](C)(CCCCn1cccc1)N1[C@H](CCO)C[C@H]2CCOC[C@@H]21:

conformer	shape	ΔE (kcal/mol)
1	C1-Si2-C4-C5 50°; Si2-C4-C5-C6 -171°; C4-C5-C6-C7 85°; C5-C6-C7-N8 -56°; C6-C7-N8-C9 -71°; C18 on C19 equatorial; N13 on C24 equatorial	0.00
2	C1-Si2-C4-C5 76°; Si2-C4-C5-C6 -177°; C4-C5-C6-C7 -61°; C5-C6-C7-N8 -53°; C6-C7-N8-C9 -61°; C18 on C19 equatorial; N13 on C24 equatorial	0.65
3	C1-Si2-C4-C5 175°; Si2-C4-C5-C6 -174°; C4-C5-C6-C7 -59°; C5-C6-C7-N8 -54°; C6-C7-N8-C9 136°	2.78
4	C1-Si2-C4-C5 -54°; Si2-C4-C5-C6 174°; C4-C5-C6-C7 -65°; C5-C6-C7-N8 -52°; C6-C7-N8-C9 -64°	3.74
5	C1-Si2-C4-C5 78°; Si2-C4-C5-C6 172°; C4-C5-C6-C7 -61°; C5-C6-C7-N8 -49°; C6-C7-N8-C9 111°	3.99